Enthalpies of homolysis, computed (isolated molecules, 298.15 K, ±0.5 kcal/mol)

CS(=O)(=O)CSC[N+](=O)[O-]

bond  radicals formed                      enthalpy of homolysis (kcal/mol)
C-H   [CH2]S(=O)(=O)CSC[N+](=O)[O-] + [H]  104.9
C-H   CS(=O)(=O)[CH]SC[N+](=O)[O-] + [H]   94.6
C-H   CS(=O)(=O)CS[CH][N+](=O)[O-] + [H]   91.9
C-S   [CH2]S(C)(=O)=O + O=[N+]([O-])C[S]   78.3
C-S   CS(=O)(=O)C[S] + [CH2][N+](=O)[O-]   74.3
C-S   [CH3] + O=[N+]([O-])CSC[S](=O)=O     73.0
C-S   C[S](=O)=O + [CH2]SC[N+](=O)[O-]     65.8
C-N   [CH2]SCS(C)(=O)=O + O=[N+][O-]       53.1

CS(=O)(=O)CSCc1ccccc1

bond  radicals formed                  enthalpy of homolysis (kcal/mol)
C-H   CS(=O)(=O)CSCc1[c]cccc1 + [H]    113.0
C-H   CS(=O)(=O)CSCc1cc[c]cc1 + [H]    113.0
C-H   CS(=O)(=O)CSCc1c[c]ccc1 + [H]    112.7
C-H   [CH2]S(=O)(=O)CSCc1ccccc1 + [H]  104.6
C-C   [CH2]SCS(C)(=O)=O + [c]1ccccc1   99.7
C-H   CS(=O)(=O)[CH]SCc1ccccc1 + [H]   94.2
C-H   CS(=O)(=O)CS[CH]c1ccccc1 + [H]   87.3
C-S   [CH2]S(C)(=O)=O + [S]Cc1ccccc1   80.2
C-S   [CH3] + O=[S](=O)CSCc1ccccc1     72.3
C-S   C[S](=O)=O + [CH2]SCc1ccccc1     67.0
C-S   CS(=O)(=O)C[S] + [CH2]c1ccccc1   67.0

CS(=O)CSCB(O)O

bond  radicals formed           enthalpy of homolysis (kcal/mol)
B-O   CS(=O)CSC[B]O + [OH]      150.1
O-H   CS(=O)CSCB([O])O + [H]    114.8
C-B   [CH2]SCS(C)=O + O[B]O     103.3
C-H   [CH2]S(=O)CSCB(O)O + [H]  102.8
C-H   CS(=O)[CH]SCB(O)O + [H]   93.2
C-H   CS(=O)CS[CH]B(O)O + [H]   92.6
C-S   [CH2]S(C)=O + OB(O)C[S]   77.8
C-S   CS(=O)C[S] + [CH2]B(O)O   76.6
C-S   [CH3] + O=[S]CSCB(O)O     59.3
C-S   C[S]=O + [CH2]SCB(O)O     50.8

CS(=O)CSCC(F)(F)F

bond  radicals formed              enthalpy of homolysis (kcal/mol)
C-F   CS(=O)CSC[C](F)F + [F]       125.8
C-H   [CH2]S(=O)CSCC(F)(F)F + [H]  101.9
C-H   CS(=O)CS[CH]C(F)(F)F + [H]   97.0
C-H   CS(=O)[CH]SCC(F)(F)F + [H]   95.5
C-C   [CH2]SCS(C)=O + F[C](F)F     93.1
C-S   CS(=O)C[S] + [CH2]C(F)(F)F   76.3
C-S   [CH2]S(C)=O + FC(F)(F)C[S]   75.5
C-S   [CH3] + O=[S]CSCC(F)(F)F     56.1
C-S   C[S]=O + [CH2]SCC(F)(F)F     48.8